Calculated proton affinities of O=C(CO)CCF (isolated molecules, 298.15 K, from a machine-learned potential, ±1.8 kJ/mol):

ion formed	atom	proton affinity (kJ/mol)
OCC(=[OH+])CCF	O	821.6